Enthalpies of isomers, computed (gas phase, 298.15 K)

**C9H14O5S (±0.2 kcal/mol)**

| isomer | enthalpy above the lowest of these (kcal/mol) |
| --- | --- |
| COC(=O)[C@H]1CCC(=O)[C@H](S(C)(=O)=O)C1 | 0.0 |
| COC(=O)[C@H]1CCC(=O)[C@@H](S(C)(=O)=O)C1 | 2.9 |

**C8H13ClO2 (±0.5 kcal/mol)**

| isomer | enthalpy above the lowest of these (kcal/mol) |
| --- | --- |
| CC(C)(C)[C@H]1C[C@H](Cl)C(=O)O1 | 2.4 |
| CC(C)(C)C(=O)CC(=O)CCl | 14.6 |
| CC(C)(C)[C@H]1C[C@H](Cl)OC1=O | 0.0 |
| C[C@H]1[C@H](OCC=O)CC[C@H]1Cl | 28.8 |
| CC(=O)[C@H]1CC[C@H](O)[C@@H](Cl)C1 | 5.5 |
| CO[C@H]1CC[C@@](Cl)(C(C)=O)C1 | 23.0 |
| CC(=O)[C@H]1CC[C@H](Cl)C[C@H]1O | 4.3 |

**C6H7NO (±0.18 kcal/mol)**

| isomer | enthalpy above the lowest of these (kcal/mol) |
| --- | --- |
| C#C[C@H]1N[C@@H]1C(C)=O | 0.0 |
| C#C[C@H]1N[C@H]1C(C)=O | 0.8 |

**C15H19NO (±0.3 kcal/mol)**

| isomer | enthalpy above the lowest of these (kcal/mol) |
| --- | --- |
| C=C[C@H](N/C=C\Oc1ccccc1)C1CCC1 | 0.0 |
| C=C[C@H](N/C=C/Oc1ccccc1)C1CCC1 | 3.8 |

**C5H10F2N2O (±0.2 kcal/mol)**

| isomer | enthalpy above the lowest of these (kcal/mol) |
| --- | --- |
| ONCN1C[C@H](F)[C@H](F)C1 | 2.2 |
| ONCN1C[C@H](F)[C@@H](F)C1 | 0.0 |

**C10H12O (±0.2 kcal/mol)**

| isomer | enthalpy above the lowest of these (kcal/mol) |
| --- | --- |
| C#C/C=C\O[C@H](C=C)C(=C)C | 0.1 |
| C#C/C=C/O[C@H](C=C)C(=C)C | 0.0 |